**Computed geometry (isolated molecules, Å, at the energy minimum)**

O=C(Cc1ccccc1)[C@@H]1CO1, C10H10O2

Rotational constants (GHz): 1.648, 0.705, 0.596

22
C10H10O2
C 1.0502 -0.6838 -1.1344
O -1.8745 0.3346 1.8934
C -1.9684 -0.9939 1.3850
H 0.5830 -0.4014 2.2274
H 0.8369 1.7113 1.2455
H -2.7652 -1.6012 1.7974
H 0.9851 -1.7586 -1.2470
C 1.3604 1.5028 -2.0985
C 0.6207 -1.0053 1.3222
C 0.9725 1.2665 0.2689
H -3.3813 0.3684 0.3994
H 1.4011 -0.3295 -3.2183
H 1.2691 3.1458 -0.7205
H 1.5424 2.1286 -2.9604
H 1.3957 -1.7633 1.4201
O -0.7435 -2.9189 0.8660
C 1.2073 2.0734 -0.8400
H -1.6468 0.5038 -0.2118
C 0.8944 -0.1171 0.1314
C -0.6898 -1.7456 1.1636
C -2.3305 0.1623 0.5538
C 1.2812 0.1210 -2.2432

NS(=O)(=O)c1ccsc1O, C4H5NO3S2

Rotational constants (GHz): 2.032, 0.780, 0.635

15
C4H5NO3S2
O -0.3213 0.5036 2.4752
C -0.8298 0.0104 1.3486
C -1.1262 -0.7995 -0.8247
H 0.6358 0.6175 2.3190
H 2.2620 0.9830 -1.9204
O 1.9746 0.5098 1.1257
H 1.5652 2.0963 -0.8658
N 1.5186 1.1687 -1.2623
S -2.5039 -0.3860 1.3042
H -3.2598 -1.2914 -0.8372
C -2.3845 -0.9168 -0.3361
O 2.0582 -1.1483 -0.7274
S 1.4626 -0.0062 -0.1202
C -0.2218 -0.2592 0.1435
H -0.8296 -1.0820 -1.8221

ONc1ocnc1/N=N/c1cccnc1, C8H7N5O2

Rotational constants (GHz): 1.468, 0.303, 0.256

22
C8H7N5O2
H 0.4751 -1.1574 -2.3912
C -0.4846 1.7584 -3.8325
H -0.5673 2.2519 -4.7920
H 0.7449 -3.7073 3.5752
O 0.8347 1.0767 3.6856
H 0.3059 1.3102 4.4528
N 0.4361 -2.8564 1.6511
C 0.0050 0.4552 -3.7527
N -0.8714 2.4706 -2.7729
H -0.1238 1.0310 1.9299
H -1.0889 2.4542 -0.7187
C -0.7742 1.8801 -1.5813
N 0.0967 -1.0923 0.0413
H 0.3052 -0.0643 -4.6509
C 0.1711 -0.8055 2.5183
C 0.1998 -1.5208 1.3485
N -0.1223 0.5046 2.7987
O 0.3828 -1.6597 3.5400
N -0.2647 0.1139 -0.0647
C 0.5379 -2.8749 2.9287
C 0.1027 -0.1516 -2.5138
C -0.3008 0.5834 -1.3995

COc1cc(C[C@@]23CCCC[C@@H]2OCCC3)cs1, C15H22O2S

Rotational constants (GHz): 0.599, 0.255, 0.229

40
C15H22O2S
H -2.7940 0.8131 -2.7536
H -2.2307 0.5576 -0.4072
C -0.7814 -1.1695 0.9266
H -0.9976 -2.8805 -1.0940
C 0.2209 0.6997 2.3903
C -0.1506 1.7169 3.2196
H 2.2642 2.5438 2.6799
H -0.6533 1.8180 -3.5752
C 0.6094 0.7510 -2.1871
C -0.6006 -0.8253 -0.5729
O 1.7848 -0.3564 -0.3383
H -0.2913 -1.9472 -2.3966
H 1.4395 -3.4443 -1.6230
H 2.4651 3.2250 4.3144
O 0.5947 2.6059 3.9064
H -1.6543 -0.4249 -3.2366
C -1.9171 -0.2334 -1.0946
C -0.2450 -2.1203 -1.3193
H 3.1300 -1.8166 -0.6328
H 1.2396 0.4439 2.1420
S -1.8648 1.8450 3.3801
H 0.0632 -1.7688 1.2634
C 1.9937 2.4418 3.7319
C -0.7184 1.3918 -2.5736
H 1.4247 1.4753 -2.2231
H -1.6722 -1.7981 1.0076
H 2.3536 -1.2604 -2.1129
C -2.0916 0.5091 2.3135
C 0.5368 0.1881 -0.7708
H -3.0888 0.1661 2.0928
H 0.8418 -0.0317 -2.9113
H -2.6861 -1.0106 -1.0511
H -0.9398 2.2156 -1.8885
C -1.8355 0.3594 -2.4971
C 2.1772 -1.5133 -1.0625
C 1.1503 -2.6289 -0.9573
C -0.9126 -0.0024 1.8595
H 2.3123 1.4634 4.0938
H 0.3644 1.0313 -0.0992
H 1.1595 -3.0294 0.0565

N#CCCC(=O)CCl, C5H6ClNO

Rotational constants (GHz): 2.916, 0.803, 0.641

14
C5H6ClNO
H -2.1122 1.8183 -1.3597
H 1.3655 0.5980 1.5925
Cl -2.8751 -0.3532 -0.8360
C 1.3935 -0.2064 0.8601
H 0.0198 -1.2124 -0.4963
C -0.4183 0.8702 -0.4770
H -0.7278 -0.6542 0.9688
N 2.1697 -2.4182 2.0249
H -1.3542 0.5693 -2.3630
H 2.1289 0.0782 0.1097
C -1.6582 0.8337 -1.3517
O 0.2092 1.9014 -0.4101
C 1.8374 -1.4348 1.5163
C 0.0220 -0.3899 0.2217

COc1nc2ccccc2c([N+](=O)[O-])c1N, C10H9N3O3

Rotational constants (GHz): 0.659, 0.565, 0.309

25
C10H9N3O3
C -2.4462 -0.2310 -0.6880
H 2.9282 1.7289 0.9577
O 2.9479 -1.8468 1.2779
N -0.6270 1.2199 -0.2268
C 1.0808 -0.9338 0.2879
C -1.0952 -0.0700 -0.3355
H 0.7920 4.6169 0.1034
H 3.3803 0.0759 1.2701
H -0.2746 -3.3596 -0.0302
O 1.8795 -3.0448 -0.1668
H -4.0357 -1.6060 -1.0581
O 1.1015 2.6398 0.2723
C 0.2098 3.7131 -0.0352
N 2.7832 0.7463 0.8230
H -3.0274 0.6626 -0.8636
H -0.1405 3.6309 -1.0607
H -0.6464 3.6968 0.6343
C -0.2776 -1.1995 -0.1003
C 0.5898 1.4020 0.1424
N 2.0230 -2.0197 0.4801
C -2.9958 -1.4866 -0.7904
C -0.8677 -2.4790 -0.2058
C -2.1975 -2.6120 -0.5390
C 1.5407 0.3575 0.4596
H -2.6254 -3.6019 -0.6080